Computed electron affinities of radicals (gas phase, 298.15 K, ±2 kJ/mol)

radical: anion; electron affinity (kJ/mol)
[O]CCOCCc1ccccc1: [O-]CCOCCc1ccccc1; 224.7